**Calculated conformers (gas phase, atoms numbered as in the SMILES, hydrogens last, machine-learned potential, ±0.004 eV)**

C=CC[C@@H]1C[C@@H]1/C=C\C(F)(F)F:

conformer,shape,ΔE (eV)
1,C1-C2-C3-C4 -7°; C2-C3-C4-C5 151°; C5-C6-C7-C8 150°; C7-C8-C9-F10 178°,0.000
2,C1-C2-C3-C4 -119°; C2-C3-C4-C5 -86°; C5-C6-C7-C8 152°; C7-C8-C9-F10 -65°,0.028
3,C1-C2-C3-C4 119°; C2-C3-C4-C5 149°; C5-C6-C7-C8 152°; C7-C8-C9-F10 126°,0.041
4,C1-C2-C3-C4 -4°; C2-C3-C4-C5 155°; C5-C6-C7-C8 62°; C7-C8-C9-F10 35°,0.092

C=CC[C@@H]1C[C@H]1/C=C/C(F)(F)F:

conformer,shape,ΔE (eV)
1,C1-C2-C3-C4 -119°; C2-C3-C4-C5 150°; C5-C6-C7-C8 -13°; C7-C8-C9-F10 -119°,0.000
2,C1-C2-C3-C4 120°; C2-C3-C4-C5 155°; C5-C6-C7-C8 86°; C7-C8-C9-F10 -1°,0.005
3,C1-C2-C3-C4 118°; C2-C3-C4-C5 155°; C5-C6-C7-C8 36°; C7-C8-C9-F10 122°,0.009
4,C1-C2-C3-C4 -118°; C2-C3-C4-C5 153°; C5-C6-C7-C8 90°; C7-C8-C9-F10 1°,0.018

C=CC[C@@H]1C[C@H]1/C=C\C(F)(F)F:

conformer,shape,ΔE (eV)
1,C1-C2-C3-C4 121°; C2-C3-C4-C5 151°; C5-C6-C7-C8 -151°; C7-C8-C9-F10 62°,0.000
2,C1-C2-C3-C4 -119°; C2-C3-C4-C5 -84°; C5-C6-C7-C8 -145°; C7-C8-C9-F10 58°,0.013
3,C1-C2-C3-C4 3°; C2-C3-C4-C5 -84°; C5-C6-C7-C8 -146°; C7-C8-C9-F10 60°,0.018
4,C1-C2-C3-C4 -6°; C2-C3-C4-C5 151°; C5-C6-C7-C8 -151°; C7-C8-C9-F10 135°,0.023
5,C1-C2-C3-C4 117°; C2-C3-C4-C5 -82°; C5-C6-C7-C8 -147°; C7-C8-C9-F10 179°,0.025

C=CC[C@@H]1C[C@@H]1/C=C/C1CC1:

conformer,shape,ΔE (eV)
1,C1-C2-C3-C4 -6°; C2-C3-C4-C5 155°; C5-C6-C7-C8 22°; C7-C8-C9-C10 -145°,0.000
2,C1-C2-C3-C4 -7°; C2-C3-C4-C5 153°; C5-C6-C7-C8 145°; C7-C8-C9-C10 23°,0.041
3,C1-C2-C3-C4 117°; C2-C3-C4-C5 154°; C5-C6-C7-C8 18°; C7-C8-C9-C10 -22°,0.058
4,C1-C2-C3-C4 118°; C2-C3-C4-C5 152°; C5-C6-C7-C8 15°; C7-C8-C9-C10 -95°,0.058
5,C1-C2-C3-C4 -119°; C2-C3-C4-C5 155°; C5-C6-C7-C8 148°; C7-C8-C9-C10 95°,0.059

C=CC[C@@H]1C[C@@H]1/C=C\C1CC1:

conformer,shape,ΔE (eV)
1,C1-C2-C3-C4 -8°; C2-C3-C4-C5 153°; C5-C6-C7-C8 149°; C7-C8-C9-C10 146°,0.000
2,C1-C2-C3-C4 -119°; C2-C3-C4-C5 155°; C5-C6-C7-C8 149°; C7-C8-C9-C10 -145°,0.024
3,C1-C2-C3-C4 117°; C2-C3-C4-C5 157°; C5-C6-C7-C8 48°; C7-C8-C9-C10 -140°,0.034
4,C1-C2-C3-C4 3°; C2-C3-C4-C5 -83°; C5-C6-C7-C8 48°; C7-C8-C9-C10 -140°,0.040
5,C1-C2-C3-C4 120°; C2-C3-C4-C5 -81°; C5-C6-C7-C8 50°; C7-C8-C9-C10 -142°,0.047

C=CC[C@@H]1C[C@H]1/C=C/C1CC1:

conformer,shape,ΔE (eV)
1,C1-C2-C3-C4 -7°; C2-C3-C4-C5 151°; C5-C6-C7-C8 82°; C7-C8-C9-C10 18°,0.000
2,C1-C2-C3-C4 120°; C2-C3-C4-C5 154°; C5-C6-C7-C8 -15°; C7-C8-C9-C10 -87°,0.005
3,C1-C2-C3-C4 120°; C2-C3-C4-C5 153°; C5-C6-C7-C8 94°; C7-C8-C9-C10 92°,0.006
4,C1-C2-C3-C4 -121°; C2-C3-C4-C5 -83°; C5-C6-C7-C8 92°; C7-C8-C9-C10 92°,0.014
5,C1-C2-C3-C4 3°; C2-C3-C4-C5 -84°; C5-C6-C7-C8 83°; C7-C8-C9-C10 86°,0.023